Geometry (computed, isolated molecules, Å, at the energy minimum)

**COCNCCO, C4H11NO2**

Rotational constants (GHz): 3.876, 1.862, 1.354

18
C4H11NO2
C 0.2835 -1.5904 1.9925
O 0.4378 -0.9725 0.7309
C -0.8037 -0.9481 0.0052
N -0.6987 -0.3082 -1.2470
C -0.5654 1.1421 -1.2949
C 0.8118 1.7172 -0.9961
O 1.1692 1.6606 0.3656
H 1.2518 -1.5772 2.4828
H -0.0492 -2.6260 1.8820
H -0.4404 -1.0507 2.6092
H -1.5505 -0.4262 0.6119
H -1.1179 -1.9855 -0.1376
H -0.0490 -0.7778 -1.8601
H -0.8616 1.4653 -2.2953
H -1.2841 1.5640 -0.5901
H 1.5560 1.2074 -1.6214
H 0.8168 2.7716 -1.2738
H 1.0937 0.7345 0.6361

**NCC(=O)Nc1cccc([N+](=O)[O-])c1, C8H9N3O3**

Rotational constants (GHz): 1.451, 0.347, 0.281

23
C8H9N3O3
N 0.2392 3.5549 0.6516
C 1.4093 2.9124 1.2419
C 1.5202 1.4308 0.9000
O 2.5430 0.8145 1.1300
N 0.3822 0.9133 0.3625
C 0.1258 -0.4046 -0.0267
C 1.0843 -1.4209 0.0275
C 0.7469 -2.7054 -0.3858
C -0.5242 -3.0074 -0.8544
C -1.4511 -1.9783 -0.8947
N -2.8078 -2.2606 -1.3832
O -3.6130 -1.3405 -1.3890
O -3.0496 -3.3988 -1.7544
C -1.1578 -0.6889 -0.4928
H 0.4604 3.9538 -0.2497
H -0.0954 4.3060 1.2356
H 1.3373 2.9630 2.3279
H 2.3626 3.3634 0.9648
H -0.3570 1.5964 0.2614
H 2.0726 -1.1952 0.3906
H 1.4948 -3.4834 -0.3402
H -0.8009 -3.9971 -1.1788
H -1.9219 0.0724 -0.5443

**C=C/C=C/CN(C)C, C7H13N**

Rotational constants (GHz): 6.544, 0.762, 0.724

21
C7H13N
C -0.1168 2.1347 3.5197
C 0.5706 1.4936 2.5672
C 0.0375 1.2015 1.2477
C 0.7273 0.5658 0.2924
C 0.2057 0.2868 -1.0791
N 0.3088 -1.1247 -1.4254
C -0.5957 -1.9240 -0.6181
C 0.0176 -1.3178 -2.8334
H -1.1288 2.4745 3.3428
H 0.3141 2.3336 4.4894
H 1.5846 1.1652 2.7660
H -0.9782 1.5274 1.0438
H 1.7378 0.2259 0.4956
H 0.8018 0.8418 -1.8078
H -0.8332 0.6494 -1.1636
H -0.4673 -2.9760 -0.8663
H -1.6500 -1.6524 -0.7893
H -0.3746 -1.7861 0.4378
H 0.7179 -0.7430 -3.4371
H -1.0059 -1.0053 -3.0955
H 0.1269 -2.3709 -3.0868

**C=C/C=C\CN(C)C, C7H13N**

Rotational constants (GHz): 4.739, 0.893, 0.861

21
C7H13N
C 1.0525 3.4538 0.9625
C 0.4628 2.3036 0.6130
C 0.1806 1.2445 1.5686
C -0.4208 0.0723 1.3138
C -0.9585 -0.4016 0.0009
N -0.3901 -1.6929 -0.3685
C 1.0181 -1.5582 -0.6969
C -1.1107 -2.2525 -1.4964
H 1.2589 4.2255 0.2362
H 1.3391 3.6431 1.9887
H 0.1871 2.1491 -0.4219
H 0.5005 1.4394 2.5866
H -0.5466 -0.6296 2.1297
H -0.7988 0.3429 -0.7937
H -2.0383 -0.5387 0.0965
H 1.4342 -2.5389 -0.9206
H 1.5578 -1.1349 0.1473
H 1.1771 -0.9061 -1.5712
H -2.1600 -2.3816 -1.2365
H -1.0496 -1.6122 -2.3910
H -0.6951 -3.2270 -1.7471

**CCOC(=O)c1cccc([N+](=O)[O-])c1, C9H9NO4**

Rotational constants (GHz): 1.147, 0.405, 0.300

23
C9H9NO4
C -2.9117 -1.0706 -2.4210
C -2.8462 -0.8783 -0.9286
O -1.4971 -0.4802 -0.6135
C -1.2557 -0.2757 0.6851
O -2.0803 -0.4073 1.5552
C 0.1540 0.1382 0.9370
C 0.5382 0.3883 2.2533
C 1.8385 0.7837 2.5399
C 2.7651 0.9328 1.5151
C 2.3581 0.6745 0.2152
N 3.3344 0.8262 -0.8737
O 2.9583 0.5779 -2.0090
O 4.4616 1.1903 -0.5742
C 1.0699 0.2787 -0.1013
H -2.2222 -1.8492 -2.7399
H -3.9202 -1.3628 -2.7082
H -2.6582 -0.1486 -2.9398
H -3.0734 -1.7924 -0.3833
H -3.5253 -0.1016 -0.5815
H -0.1967 0.2674 3.0356
H 2.1332 0.9785 3.5602
H 3.7814 1.2407 1.7031
H 0.7943 0.0895 -1.1255

**C(=N\c1ncc2ccccc2n1)/c1ccncn1, C13H9N5**

Rotational constants (GHz): 1.584, 0.166, 0.153

27
C13H9N5
C 0.3950 1.7181 -0.4065
N -0.4429 1.2666 0.4399
C -0.3784 -0.1090 0.7214
N -0.5752 -0.4080 2.0360
C -0.5304 -1.6800 2.3421
C -0.3221 -2.7006 1.3852
C -0.2788 -4.0769 1.6995
C -0.0763 -4.9939 0.7004
C 0.0824 -4.5640 -0.6379
C 0.0413 -3.2320 -0.9644
C -0.1586 -2.2709 0.0522
N -0.1811 -0.9472 -0.2674
C 0.3730 3.1379 -0.7978
C -0.5510 4.0378 -0.2765
C -0.4673 5.3423 -0.7314
N 0.4489 5.7360 -1.6224
C 1.2831 4.7903 -2.0501
N 1.2993 3.5076 -1.6888
H 1.1583 1.1003 -0.8795
H -0.6709 -1.9397 3.3864
H -0.4036 -4.3904 2.7276
H -0.0375 -6.0490 0.9290
H 0.2382 -5.3009 -1.4132
H 0.1607 -2.8875 -1.9811
H -1.2861 3.7150 0.4446
H -1.1505 6.1030 -0.3773
H 2.0304 5.0953 -2.7701